Bonds broken and formed (computed, gas phase, 298.15 K, bond dissociation enthalpies in kJ/mol, ±2 kJ/mol)

Cc1ncc(Br)cn1 + hydrogen fluoride (F) → fluoromethane (CF) + Brc1cncnc1
Broken: C-C in Cc1ncc(Br)cn1 434, F-H in hydrogen fluoride (F) 570
Formed: C-F in fluoromethane (CF) 461, C-H in Brc1cncnc1 459
ΔH = 1004 - 920 = 84 kJ/mol